Bond dissociation enthalpies, calculated (isolated molecules, 298.15 K, some bonds left out, machine-learned potential, ±0.5 kcal/mol)

CC(=O)Nc1cncc(S)c1C(=O)Nc1cc[nH]n1:

bond  radicals formed                                               bond dissociation enthalpy (kcal/mol)
C-H   CC(=O)Nc1cncc(S)c1C(=O)Nc1[c]c[nH]n1 + hydrogen atom ([H])    121.8
C-H   CC(=O)Nc1cncc(S)c1C(=O)Nc1c[c][nH]n1 + hydrogen atom ([H])    119.8
C-N   CC(=O)Nc1cncc(S)c1C([NH])=O + [c]1cc[nH]n1                    115.7
C-H   CC(=O)Nc1[c]ncc(S)c1C(=O)Nc1cc[nH]n1 + hydrogen atom ([H])    108.8
C-N   CC([NH])=O + O=C(Nc1cc[nH]n1)c1[c]cncc1S                      108.2
C-H   CC(=O)Nc1cn[c]c(S)c1C(=O)Nc1cc[nH]n1 + hydrogen atom ([H])    107.2
C-C   CC(=O)Nc1[c]c(S)cnc1 + O=[C]Nc1cc[nH]n1                       101.4
N-H   CC(=O)Nc1cncc(S)c1C(=O)NC1=N[N]C=C1 + hydrogen atom ([H])     100.8
N-H   CC(=O)Nc1cncc(S)c1C(=O)[N]c1cc[nH]n1 + hydrogen atom ([H])    98.7
C-H   [CH2]C(=O)Nc1cncc(S)c1C(=O)Nc1cc[nH]n1 + hydrogen atom ([H])  97.8
N-H   CC(=O)[N]c1cncc(S)c1C(=O)Nc1cc[nH]n1 + hydrogen atom ([H])    96.6
C-C   methyl radical ([CH3]) + O=[C]Nc1cncc(S)c1C(=O)Nc1cc[nH]n1    89.0
C-N   CC(=O)Nc1cncc(S)c1[C]=O + [NH]c1cc[nH]n1                      84.8
C-S   CC(=O)Nc1cnc[c]c1C(=O)Nc1cc[nH]n1 + sulfanyl radical ([SH])   83.0
C-N   acetyl radical (C[C]=O) + [NH]c1cncc(S)c1C(=O)Nc1cc[nH]n1     80.8
S-H   CC(=O)Nc1cncc([S])c1C(=O)Nc1cc[nH]n1 + hydrogen atom ([H])    80.5

NCCCCOO:

bond  radicals formed                     bond dissociation enthalpy (kcal/mol)
C-H   NC[CH]CCOO + hydrogen atom ([H])    98.9
N-H   [NH]CCCCOO + hydrogen atom ([H])    98.8
C-H   NCC[CH]COO + hydrogen atom ([H])    94.1
C-C   [CH2]CN + [CH2]COO                  90.0
C-H   N[CH]CCCOO + hydrogen atom ([H])    88.6
C-N   amino radical ([NH2]) + [CH2]CCCOO  85.6
O-H   NCCCCO[O] + hydrogen atom ([H])     84.6
C-C   [CH2]N + [CH2]CCOO                  81.7
C-O   [CH2]CCCN + [O]O                    70.3
O-O   NCCCC[O] + hydroxyl radical ([OH])  43.6

C#CCC(C)CCN:

bond  radicals formed                         bond dissociation enthalpy (kcal/mol)
C-H   [C]#CCC(C)CCN + hydrogen atom ([H])     133.0
C-C   [C]#C + [CH2]C(C)CCN                    125.9
C-H   C#CCC([CH2])CCN + hydrogen atom ([H])   101.8
C-H   C#CCC(C)[CH]CN + hydrogen atom ([H])    99.9
N-H   C#CCC(C)CC[NH] + hydrogen atom ([H])    99.4
C-H   C#CC[C](C)CCN + hydrogen atom ([H])     97.9
C-H   C#CCC(C)C[CH]N + hydrogen atom ([H])    91.4
C-H   C#C[CH]C(C)CCN + hydrogen atom ([H])    89.3
C-C   C#CC[CH]CCN + methyl radical ([CH3])    89.0
C-C   C#CC[CH]C + [CH2]CN                     88.9
C-N   C#CCC(C)C[CH2] + amino radical ([NH2])  85.1
C-C   C#CCC([CH2])C + [CH2]N                  81.9
C-C   C#C[CH2] + C[CH]CCN                     77.2

CS(=O)(=O)CNC(=O)CCO:

bond  radicals formed                                    bond dissociation enthalpy (kcal/mol)
N-H   CS(=O)(=O)C[N]C(=O)CCO + hydrogen atom ([H])       112.4
O-H   CS(=O)(=O)CNC(=O)CC[O] + hydrogen atom ([H])       108.3
C-H   [CH2]S(=O)(=O)CNC(=O)CCO + hydrogen atom ([H])     104.4
C-N   [CH2]S(C)(=O)=O + [NH]C(=O)CCO                     101.9
C-N   CS(=O)(=O)C[NH] + O=[C]CCO                         101.0
C-O   [CH2]CC(=O)NCS(C)(=O)=O + hydroxyl radical ([OH])  98.4
C-H   CS(=O)(=O)CNC(=O)[CH]CO + hydrogen atom ([H])      97.7
C-H   CS(=O)(=O)CNC(=O)C[CH]O + hydrogen atom ([H])      95.6
C-H   CS(=O)(=O)[CH]NC(=O)CCO + hydrogen atom ([H])      95.1
C-C   CS(=O)(=O)CN[C]=O + [CH2]CO                        94.1
C-C   [CH2]C(=O)NCS(C)(=O)=O + [CH2]O                    87.1
C-S   methyl radical ([CH3]) + O=C(CCO)NC[S](=O)=O       71.7
C-S   C[S](=O)=O + [CH2]NC(=O)CCO                        67.6

CS(=O)(=O)c1oc(F)cc1S:

bond  radicals formed                                   bond dissociation enthalpy (kcal/mol)
C-F   CS(=O)(=O)c1o[c]cc1S + fluorine atom ([F])        130.6
C-H   CS(=O)(=O)c1oc(F)[c]c1S + hydrogen atom ([H])     122.8
C-H   [CH2]S(=O)(=O)c1oc(F)cc1S + hydrogen atom ([H])   103.6
C-S   CS(=O)(=O)c1[c]cc(F)o1 + sulfanyl radical ([SH])  97.2
S-H   CS(=O)(=O)c1oc(F)cc1[S] + hydrogen atom ([H])     84.4
C-S   methyl radical ([CH3]) + O=[S](=O)c1oc(F)cc1S     73.4

CC(=O)c1cccc(CCC(C)(C)C)c1:

bond  radicals formed                                         bond dissociation enthalpy (kcal/mol)
C-H   CC(=O)c1cc[c]c(CCC(C)(C)C)c1 + hydrogen atom ([H])      112.7
C-H   CC(=O)c1c[c]cc(CCC(C)(C)C)c1 + hydrogen atom ([H])      112.7
C-H   CC(=O)c1[c]ccc(CCC(C)(C)C)c1 + hydrogen atom ([H])      112.0
C-H   CC(=O)c1[c]c(CCC(C)(C)C)ccc1 + hydrogen atom ([H])      111.8
C-C   CC(=O)c1c[c]ccc1 + [CH2]CC(C)(C)C                       102.7
C-H   [CH2]C(C)(C)CCc1cccc(C(C)=O)c1 + hydrogen atom ([H])    102.0
C-H   CC(=O)c1cccc(C[CH]C(C)(C)C)c1 + hydrogen atom ([H])     99.7
C-C   acetyl radical (C[C]=O) + CC(C)(C)CCc1c[c]ccc1          97.9
C-H   [CH2]C(=O)c1cccc(CCC(C)(C)C)c1 + hydrogen atom ([H])    96.6
C-H   CC(=O)c1cccc([CH]CC(C)(C)C)c1 + hydrogen atom ([H])     87.1
C-C   C[C](C)CCc1cccc(C(C)=O)c1 + methyl radical ([CH3])      86.8
C-C   [CH2]Cc1cccc(C(C)=O)c1 + tert-butyl radical (C[C](C)C)  86.5
C-C   methyl radical ([CH3]) + CC(C)(C)CCc1cccc([C]=O)c1      84.8
C-C   [CH2]c1cccc(C(C)=O)c1 + [CH2]C(C)(C)C                   77.6